Vibrations, computed (isolated molecules, harmonic):

**COC(=O)/C=C/[C@H]1CO1, C6H8O3**

Frequencies (harmonic, cm-1): 46, 103, 110, 132, 155, 229, 271, 316, 362, 434, 526, 721, 736, 841, 864, 884, 945, 956, 1007, 1051, 1097, 1154, 1164, 1186, 1187, 1217, 1231, 1273, 1292, 1338, 1435, 1479, 1496, 1508, 1528, 1715, 1783, 3067, 3112, 3147, 3149, 3178, 3181, 3198, 3210
Zero-point energy: 84.4 kcal/mol
Entropy at 298.15 K (vibrations below 60 cm^-1 counted as 60): 400.3 J/(mol K)
Rotational constants (GHz): 6.873, 0.606, 0.580

**COC(=O)/C=C\[C@H]1CO1, C6H8O3**

Frequencies (harmonic, cm-1): 39, 63, 136, 148, 165, 259, 279, 323, 369, 470, 590, 719, 740, 836, 848, 854, 928, 952, 1012, 1044, 1097, 1131, 1159, 1179, 1186, 1218, 1246, 1264, 1271, 1366, 1461, 1485, 1496, 1508, 1526, 1700, 1774, 3066, 3110, 3148, 3164, 3182, 3205, 3211, 3220
Zero-point energy: 84.6 kcal/mol
Entropy at 298.15 K (vibrations below 60 cm^-1 counted as 60): 398.5 J/(mol K)
Rotational constants (GHz): 5.524, 0.732, 0.678

**COC(=O)/C=C/Oc1ccccc1, C10H10O3**

Frequencies (harmonic, cm-1): 32, 42, 65, 99, 151, 163, 208, 259, 276, 281, 338, 420, 437, 490, 528, 607, 623, 704, 736, 752, 772, 837, 842, 863, 916, 965, 982, 991, 1003, 1019, 1045, 1051, 1099, 1160, 1173, 1186, 1189, 1213, 1229, 1266, 1322, 1336, 1355, 1374, 1480, 1493, 1496, 1509, 1530, 1642, 1646, 1709, 1771, 3066, 3147, 3180, 3186, 3189, 3196, 3205, 3211, 3217, 3230
Zero-point energy: 113.6 kcal/mol
Entropy at 298.15 K (vibrations below 60 cm^-1 counted as 60): 459.0 J/(mol K)
Rotational constants (GHz): 3.123, 0.282, 0.265

**COC(=O)/C=C/P(C)C, C6H11O2P**

Frequencies (harmonic, cm-1): 26, 80, 90, 96, 153, 195, 203, 217, 218, 258, 293, 311, 335, 468, 682, 698, 711, 725, 796, 829, 865, 901, 912, 960, 970, 1009, 1047, 1186, 1191, 1222, 1268, 1316, 1330, 1339, 1467, 1468, 1477, 1477, 1482, 1496, 1508, 1667, 1782, 3028, 3030, 3066, 3116, 3117, 3118, 3131, 3132, 3148, 3181, 3194
Zero-point energy: 101.5 kcal/mol
Entropy at 298.15 K (vibrations below 60 cm^-1 counted as 60): 446.5 J/(mol K)
Rotational constants (GHz): 3.815, 0.500, 0.500

**COC(=O)/C=C\P(C)C, C6H11O2P**

Frequencies (harmonic, cm-1): 37, 88, 113, 143, 159, 177, 205, 212, 231, 270, 275, 368, 393, 554, 637, 669, 698, 724, 765, 828, 838, 893, 924, 946, 973, 997, 1047, 1186, 1193, 1218, 1257, 1309, 1328, 1402, 1466, 1472, 1478, 1479, 1489, 1496, 1508, 1636, 1765, 3026, 3037, 3065, 3114, 3118, 3125, 3131, 3146, 3165, 3181, 3195
Zero-point energy: 101.7 kcal/mol
Entropy at 298.15 K (vibrations below 60 cm^-1 counted as 60): 436.6 J/(mol K)
Rotational constants (GHz): 3.602, 0.681, 0.615

**COC(=O)/C=C/c1ccco1, C8H8O3**

Frequencies (harmonic, cm-1): 49, 81, 84, 126, 158, 211, 227, 298, 340, 361, 512, 604, 655, 693, 747, 758, 785, 827, 881, 888, 899, 948, 953, 1003, 1034, 1053, 1106, 1186, 1190, 1197, 1222, 1243, 1299, 1314, 1343, 1429, 1477, 1496, 1508, 1527, 1606, 1696, 1774, 3065, 3147, 3180, 3188, 3219, 3260, 3271, 3292
Zero-point energy: 92.1 kcal/mol
Entropy at 298.15 K (vibrations below 60 cm^-1 counted as 60): 421.7 J/(mol K)
Rotational constants (GHz): 4.517, 0.436, 0.399